Relaxed molecules: calculated positions (Å); atoms in the order of the SMILES, hydrogens last

20
C8H5N3O4
N 2.314 -0.090 -3.068
C 1.914 0.407 -2.102
N 1.403 0.932 -0.968
C 2.005 2.059 -0.398
O 1.682 2.540 0.649
O 2.979 2.504 -1.196
C 0.353 0.211 -0.313
C -0.631 0.887 0.403
C -1.646 0.160 1.007
C -1.659 -1.219 0.873
N -2.737 -1.983 1.513
O -2.710 -3.199 1.399
O -3.590 -1.354 2.120
C -0.692 -1.901 0.154
C 0.326 -1.174 -0.444
H 3.365 3.270 -0.754
H -0.602 1.959 0.495
H -2.424 0.649 1.570
H -0.739 -2.974 0.072
H 1.091 -1.681 -1.013

SMILES: N#CN(C(=O)O)c1ccc([N+](=O)[O-])cc1


27
C11H13BrO2
C -3.231 -0.731 1.889
C -1.799 -0.978 2.240
O -1.320 -2.017 2.597
O -1.076 0.172 2.104
C 0.280 0.099 2.451
Br 0.475 0.485 4.362
C 1.045 1.116 1.632
C 1.015 0.748 0.173
C 0.066 1.293 -0.689
C 0.024 0.916 -2.026
C 0.921 -0.021 -2.538
C 0.849 -0.455 -3.975
C 1.872 -0.561 -1.673
C 1.918 -0.182 -0.337
H -3.659 -0.042 2.615
H -3.773 -1.669 1.902
H -3.295 -0.265 0.908
H 0.646 -0.916 2.335
H 2.069 1.142 2.001
H 0.603 2.099 1.799
H -0.642 2.018 -0.310
H -0.716 1.356 -2.683
H 1.813 -0.820 -4.324
H 0.540 0.368 -4.619
H 0.124 -1.260 -4.098
H 2.585 -1.281 -2.051
H 2.670 -0.611 0.316

SMILES: CC(=O)O[C@H](Br)Cc1ccc(C)cc1